Conformers of CON1CCC(NC(C)=O)CC1 (computed, gas phase, atoms numbered as in the SMILES, hydrogens last, ±0.004 eV):

conformer: shape, ΔE (eV)
1: C1-O2-N3-C4 -123°; C5-C6-N7-C8 -160°; C6-N7-C8-C9 -176°; O2 on N3 equatorial; N7 on C6 equatorial, 0.000
2: C1-O2-N3-C4 -115°; C5-C6-N7-C8 77°; C6-N7-C8-C9 180°; O2 on N3 equatorial; N7 on C6 axial, 0.024
3: C1-O2-N3-C4 121°; C5-C6-N7-C8 163°; C6-N7-C8-C9 -177°; O2 on N3 axial; N7 on C6 axial, 0.095
4: C1-O2-N3-C4 121°; C5-C6-N7-C8 -85°; C6-N7-C8-C9 -11°; O2 on N3 equatorial; N7 on C6 axial, 0.156